Conformers (calculated, isolated molecules, atoms numbered as in the SMILES, hydrogens last, ±0.004 eV)

**c1cnc2nc3c(nc2c1)CCCCO3**

| conformer | shape | ΔE (eV) |
| --- | --- | --- |
| 1 | differs in other angles | 0.000 |
| 2 | differs in other angles | 0.058 |

**c1cnc2ncc(CC[C@@H]3CNCCC[C@@H]4NNC[C@@H]34)nc2c1**

| conformer | shape | ΔE (eV) |
| --- | --- | --- |
| 1 | C6-C7-C8-C9 -116°; C7-C8-C9-C10 61°; C8-C9-C10-C11 51° | 0.000 |
| 2 | C6-C7-C8-C9 -66°; C7-C8-C9-C10 -53°; C8-C9-C10-C11 -60° | 0.047 |
| 3 | C6-C7-C8-C9 -93°; C7-C8-C9-C10 -176°; C8-C9-C10-C11 -68° | 0.068 |
| 4 | C6-C7-C8-C9 -168°; C7-C8-C9-C10 -175°; C8-C9-C10-C11 -66° | 0.097 |
| 5 | C6-C7-C8-C9 -153°; C7-C8-C9-C10 64°; C8-C9-C10-C11 -150° | 0.127 |